Heats of reaction (computed, gas phase, 298.15 K, ±0.04 eV)

reaction: heat of reaction (eV), Gibbs energy of reaction (eV), log10 K
- CN(C)c1cccc(C(=O)CC(F)(F)F)c1 + CO ⇌ COC(O)(CC(F)(F)F)c1cccc(N(C)C)c1: -0.353, 0.231, -3.9
- CN(C)c1cccc(C(=O)CC(N)=O)c1 + C ⇌ CC(=O)c1cccc(N(C)C)c1 + CC(N)=O: 0.140, -0.034, 0.6
- CN(C)c1cccc(C(=O)CC2CC2)c1 + ClCl ⇌ CN(C)c1ccc(Cl)c(C(=O)CC2CC2)c1 + Cl: -1.096, -1.063, 18.0